Calculated forces (kcal/mol/Å, ±0.2) and positions (Å), a distorted molecule. Atoms in the order of the SMILES, hydrogens last

CN(C)[C@@H]1C=C[C@H](c2ccncc2)C=C1:

Energy above the relaxed shape: 243.7 kcal/mol

atom Fx Fy Fz x y z
C1 103.4 272.1 -141.0 -2.503 -0.565 -2.891
N2 222.8 53.0 -130.7 -1.406 -1.021 -2.352
C3 -289.7 103.1 41.7 -0.054 0.135 -2.601
C4 -49.4 22.4 224.8 -1.416 -1.267 -1.104
C5 9.0 25.5 46.1 -1.818 -0.033 -0.121
C6 14.9 -54.2 -118.0 -1.252 0.225 1.158
C7 -239.6 123.9 207.7 0.153 -0.647 1.509
C8 117.7 59.7 -112.3 1.029 0.315 2.030
C9 22.9 64.4 44.3 1.585 1.022 0.871
C10 30.4 -58.5 5.8 2.596 1.970 1.225
N11 -15.0 12.6 -36.1 3.266 1.999 2.516
C12 -114.1 -27.8 -186.9 2.850 1.279 3.562
C13 22.2 40.6 35.7 1.705 0.377 3.203
C14 168.7 -124.0 57.2 0.369 -1.545 0.589
C15 -85.2 -104.0 -219.4 -0.218 -1.900 -0.434
H16 -210.9 -168.7 24.9 -3.200 -1.118 -2.792
H17 -26.7 -8.2 49.8 -2.247 -0.383 -4.040
H18 13.9 -41.7 -17.4 -2.865 0.511 -2.492
H19 30.0 -61.1 -4.2 -0.454 1.173 -2.133
H20 1.8 14.8 -127.2 0.007 0.378 -3.540
H21 195.4 -111.5 95.4 0.669 -0.327 -2.314
H22 7.4 -33.1 28.3 -2.398 -1.762 -1.061
H23 30.5 -29.4 14.3 -2.664 0.674 -0.456
H24 4.0 12.3 28.3 -1.597 1.140 1.564
H25 19.4 -4.8 -40.8 -0.291 -1.114 2.515
H26 17.6 -3.4 34.1 1.114 1.011 -0.159
H27 -17.6 7.7 31.2 3.206 2.369 0.367
H28 41.8 2.2 91.2 3.342 1.427 4.404
H29 -6.7 -35.1 62.6 1.062 -0.098 3.850
H30 -16.2 10.4 -43.2 1.189 -2.200 1.092
H31 -2.6 41.1 53.8 0.086 -2.797 -1.186